## Bonds broken and formed, computed (isolated molecules, 298.15 K, bond dissociation enthalpies in kJ/mol, ±2 kJ/mol)

O=C(O)CNCCl + CCl -> C + O=C(O)C(Cl)NCCl: ΔH -4 kJ/mol
  broken: H-C in O=C(O)CNCCl 346, C-Cl in CCl 350
  formed: H-C in C 438, C-Cl in O=C(O)C(Cl)NCCl 262